Geometry and vibrations (calculated, isolated molecules, Å, at the energy minimum)

COC(=O)C[C@@H](C)CO, C6H12O3

21
COC(=O)C[C@@H](C)CO
H -2.21 1.94 0.78
C -1.54 -0.72 0.57
H -2.24 -0.91 1.39
H 0.05 0.11 1.71
O -2.32 -0.48 -0.58
H 0.89 1.71 0.08
C -0.65 0.46 0.95
H -0.94 -1.62 0.44
H -0.52 1.42 -0.97
C 0.17 0.96 -0.26
H -1.74 -0.64 -1.33
C -1.47 1.61 1.51
O 0.36 -0.88 -1.78
H -1.99 1.31 2.41
C 2.85 -1.37 -1.18
O 2.15 -0.29 -0.57
H -0.83 2.47 1.76
H 2.35 -2.31 -0.97
C 0.88 -0.15 -0.96
H 2.91 -1.23 -2.26
H 3.84 -1.36 -0.74

Frequencies (harmonic, cm-1): 39, 85, 125, 146, 164, 214, 234, 258, 301, 328, 390, 442, 545, 596, 656, 768, 836, 869, 921, 959, 969, 1024, 1050, 1101, 1133, 1168, 1186, 1198, 1222, 1257, 1294, 1340, 1370, 1386, 1403, 1422, 1434, 1477, 1492, 1497, 1501, 1508, 1511, 1516, 1769, 3021, 3035, 3037, 3068, 3075, 3089, 3113, 3119, 3135, 3151, 3184, 3775
Zero-point energy: 478.0 kJ/mol
Entropy at 298.15 K (vibrations below 60 cm^-1 counted as 60): 415.8 J/(mol K)
Rotational constants (GHz): 2.853, 1.000, 0.842

COc1ccc(C=C=CCC(C)=O)cc1, C13H14O2

29
COc1ccc(C=C=CCC(C)=O)cc1
H -0.78 1.53 1.85
H -2.12 -1.82 -0.17
C -0.56 -0.40 -0.59
C -0.15 -5.15 -0.86
H 1.64 -3.48 -1.35
C 0.77 -0.21 -0.98
O -1.87 4.50 1.75
H -0.81 -5.99 -0.67
H 2.57 -1.22 -1.57
H -0.56 2.36 3.38
H -1.18 0.46 -0.40
O -0.92 -3.99 -0.58
H 2.37 1.17 -1.53
C 0.79 2.24 -0.74
H -0.42 3.90 -1.03
C 1.54 -1.34 -1.26
H -2.20 2.18 2.72
H 0.18 -5.16 -1.90
H 0.52 4.96 1.03
H 1.13 3.39 1.58
C -1.09 -1.67 -0.47
C -1.16 2.34 2.47
C -0.31 -2.79 -0.73
C 1.37 1.12 -1.11
C 0.33 3.89 1.06
C 0.21 3.35 -0.35
H 0.72 -5.21 -0.20
C -1.00 3.67 1.77
C 1.01 -2.63 -1.14

Frequencies (harmonic, cm-1): 18, 32, 49, 60, 89, 101, 140, 152, 208, 226, 250, 275, 330, 368, 373, 405, 427, 484, 508, 527, 545, 600, 610, 647, 719, 763, 766, 819, 830, 846, 854, 902, 908, 940, 949, 984, 1029, 1043, 1064, 1082, 1123, 1132, 1169, 1183, 1193, 1213, 1225, 1259, 1278, 1293, 1310, 1338, 1346, 1394, 1436, 1470, 1472, 1480, 1482, 1486, 1507, 1517, 1555, 1627, 1662, 1774, 2009, 3022, 3041, 3065, 3090, 3111, 3128, 3142, 3148, 3160, 3163, 3176, 3177, 3205, 3221
Zero-point energy: 620.3 kJ/mol
Entropy at 298.15 K (vibrations below 60 cm^-1 counted as 60): 520.2 J/(mol K)
Rotational constants (GHz): 1.353, 0.238, 0.211